## Calculated bond strengths (gas phase, 298.15 K, ±2 kJ/mol)

### C=CC(COC)SC=CC(F)(F)F

| bond | radicals formed | bond dissociation enthalpy (kJ/mol) |
| --- | --- | --- |
| C-C | [CH]=C + COC[CH]SC=CC(F)(F)F | 399 |
| C-C | C=C[CH]SC=CC(F)(F)F + [CH2]OC | 289 |
| C-O | [CH2]C(C=C)SC=CC(F)(F)F + C[O] | 356 |
| C-O | C=CC(C[O])SC=CC(F)(F)F + [CH3] | 353 |
| C-S | C=C[CH]COC + FC(F)(F)C=C[S] | 241 |
| C-S | C=CC([S])COC + [CH]=CC(F)(F)F | 371 |
| C-C | [CH]=CSC(C=C)COC + F[C](F)F | 460 |
| C-F | C=CC(COC)SC=C[C](F)F + [F] | 479 |
| C-H | [CH]=CC(COC)SC=CC(F)(F)F + [H] | 466 |
| C-H | C=[C]C(COC)SC=CC(F)(F)F + [H] | 455 |
| C-H | C=C[C](COC)SC=CC(F)(F)F + [H] | 350 |
| C-H | C=CC([CH]OC)SC=CC(F)(F)F + [H] | 393 |
| C-H | [CH2]OCC(C=C)SC=CC(F)(F)F + [H] | 405 |
| C-H | C=CC(COC)S[C]=CC(F)(F)F + [H] | 440 |
| C-H | C=CC(COC)SC=[C]C(F)(F)F + [H] | 479 |

### ONc1nccnn1

| bond | radicals formed | bond dissociation enthalpy (kJ/mol) |
| --- | --- | --- |
| N-O | [OH] + [NH]c1nccnn1 | 248 |
| C-N | [NH]O + [c]1nccnn1 | 371 |
| O-H | [O]Nc1nccnn1 + [H] | 322 |
| N-H | O[N]c1nccnn1 + [H] | 338 |
| C-H | ONc1n[c]cnn1 + [H] | 444 |
| C-H | ONc1nc[c]nn1 + [H] | 464 |